# Computed electron affinities of radicals (gas phase, 298.15 K, machine-learned potential, ±1.8 kJ/mol)

radical: anion; electron affinity (kJ/mol)
CCCC(=O)N[O]: CCCC(=O)N[O-]; 155.6
CC[CH]C(=O)NO: CC[CH-]C(=O)NO; 181.6
C=CC([CH]C(C)=O)CCC(F)(F)F: C=CC([CH-]C(C)=O)CCC(F)(F)F; 216.0
[CH2]C(=O)CC(C=C)CCC(F)(F)F: C=CC(CCC(F)(F)F)CC([CH2-])=O; 220.2
CCCC(=O)[N]O: CCCC(=O)[N-]O; 232.9